Computed tautomers (gas phase, 298.15 K, from a machine-learned potential, ±2 kJ/mol)

tautomer A: tautomer B; ΔH (A to B) (kJ/mol); ΔG (A to B) (kJ/mol)
- C=C(O)CSC(O)=C[N+](=O)[O-]: CC(=O)CSC(=O)C[N+](=O)[O-]; -72.5; -81.0
- CC(=O)CSC(O)=C=[N+]([O-])O: CC(=O)CSC(=O)C[N+](=O)[O-]; -212.2; -211.3
- CC(O)=CSC(O)=C=[N+]([O-])O: CC(=O)CSC(=O)C[N+](=O)[O-]; -237.4; -240.2
- CC(O)=CSC(O)=C[N+](=O)[O-]: CC(=O)CSC(=O)C[N+](=O)[O-]; -52.1; -58.1